# Calculated electron affinities of radicals (gas phase, 298.15 K, from a machine-learned potential, ±1.9 kJ/mol)

radical: anion, electron affinity (kJ/mol)
- [O]C(=O)CCC(=O)F: O=C([O-])CCC(=O)F, 366
- O=C(O)[CH]CC(=O)F: O=C(O)[CH-]CC(=O)F, 213
- O=C(F)[CH]CC(=O)O: O=C(F)[CH-]CC(=O)O, 284
- CC[C]1C(=O)OCC1F: CC[C-]1C(=O)OCC1F, 227
- CCCC[CH]C#N: CCCC[CH-]C#N, 134
- CC(C)N1CCC([O])C1: CC(C)N1CCC([O-])C1, 195